Distorted molecules, calculated positions (nm) and forces (kJ/mol/nm, ±9). Atoms in the order of the SMILES, hydrogens last

CO[C@@](O)(C[N+](=O)[O-])c1ccc(F)cc1

Energy above the relaxed shape: 286.4 kJ/mol

atom x y z Fx Fy Fz
C1 0.1539 -0.1485 0.1401 15 40 -9
O2 0.1299 -0.1318 0.0009 47 2 -9
C3 0.0901 -0.0019 -0.0360 -31 -238 -44
O4 0.1808 0.0952 0.0051 -16 46 16
C5 0.0793 -0.0093 -0.1886 -1 -8 -19
N6 0.2070 -0.0576 -0.2493 5 8 -3
O7 0.3102 0.0011 -0.2171 -4 -2 0
O8 0.2015 -0.1498 -0.3280 -4 8 11
C9 -0.0465 0.0338 0.0198 1273 -703 -605
C10 -0.1462 -0.0636 0.0230 16 -136 -59
C11 -0.2730 -0.0336 0.0711 -809 -1124 -47
C12 -0.2977 0.0951 0.1154 -4405 -6267 -419
F13 -0.4199 0.1248 0.1623 754 642 -54
C14 -0.1940 0.1643 0.1025 -3857 13789 5143
C15 -0.0747 0.1625 0.0648 6776 -2768 -2902
H16 0.1836 -0.2521 0.1528 2 -9 8
H17 0.2336 -0.0825 0.1739 -17 -22 -3
H18 0.0636 -0.1288 0.1980 0 -7 5
H19 0.2596 0.0844 -0.0501 -9 8 6
H20 0.0029 -0.0798 -0.2192 0 6 9
H21 0.0606 0.0896 -0.2295 3 1 -7
H22 -0.1238 -0.1639 -0.0105 7 22 5
H23 -0.3513 -0.1078 0.0752 43 -195 -74
H24 -0.2250 0.2929 0.1493 619 -3274 -1139
H25 0.0029 0.2374 0.0630 -408 184 187

Oc1cccc2ccccc12

Energy above the relaxed shape: 944.7 kJ/mol

atom x y z Fx Fy Fz
O1 -0.0888 0.0319 0.2643 -113 -70 -3326
C2 0.0127 0.0246 0.1636 -5471 -2425 435
C3 0.1427 0.0351 0.1981 -4338 264 2333
C4 0.2251 0.0417 0.1026 6355 -1259 -8831
C5 0.1793 0.0094 -0.0330 3369 1184 -2716
C6 0.0460 -0.0082 -0.0682 -859 -400 76
C7 -0.0215 -0.0176 -0.1965 33759 6438 4728
C8 -0.1177 -0.0466 -0.2346 -27101 -6113 -8407
C9 -0.2076 -0.0365 -0.1224 -8192 -2291 -2625
C10 -0.1925 -0.0155 0.0054 3135 -464 3153
C11 -0.0451 -0.0196 0.0365 76 3290 2904
H12 -0.0525 0.0356 0.3482 1231 166 2299
H13 0.1576 0.0570 0.2949 1095 663 3123
H14 0.3377 0.0533 0.1022 -1527 24 683
H15 0.2725 0.0141 -0.1496 -2765 -81 3688
H16 0.0850 -0.0212 -0.3036 -2215 417 2637
H17 -0.1644 -0.0526 -0.3340 622 -287 598
H18 -0.3207 -0.0659 -0.1562 2274 1103 802
H19 -0.2641 -0.0094 0.0923 666 -161 -1554

CC(C)=S

Energy above the relaxed shape: 162.9 kJ/mol

atom x y z Fx Fy Fz
C1 -0.1079 0.0644 -0.0179 5058 5610 267
C2 0.0474 0.0352 0.0185 -2476 2945 -964
C3 0.0607 -0.1063 0.0287 8109 392 -2326
S4 0.1624 0.1543 0.0313 -1170 -1381 -59
H5 -0.1318 0.0236 -0.1058 -988 -2111 -2972
H6 -0.1159 0.1787 -0.0374 148 -1705 368
H7 -0.1681 0.0478 0.0598 -2245 -1228 2790
H8 0.1855 -0.1225 0.0499 -3409 -211 -474
H9 0.0078 -0.1466 0.0988 -2956 -2121 4405
H10 0.0338 -0.1583 -0.0600 -70 -192 -1036

CC(=O)N/C=C/C=N\c1ccc(Cl)cc1

Energy above the relaxed shape: 15.0 kJ/mol

atom x y z Fx Fy Fz
C1 0.3600 0.3401 -0.0541 7 11 -11
C2 0.3283 0.2061 -0.1148 31 8 -29
O3 0.3993 0.1523 -0.1970 -27 8 25
N4 0.2125 0.1467 -0.0685 2 -39 -22
C5 0.1710 0.0224 -0.1117 74 -54 -78
C6 0.0597 -0.0390 -0.0686 2125 -1568 -2434
C7 0.0247 -0.1700 -0.1205 41 -19 -26
N8 -0.0768 -0.2414 -0.0889 35 1 -34
C9 -0.1675 -0.1910 0.0065 -3 29 -1
C10 -0.2779 -0.1160 -0.0339 -16 7 20
C11 -0.3700 -0.0702 0.0596 10 -4 -8
C12 -0.3515 -0.1002 0.1939 4 -13 6
Cl13 -0.4662 -0.0436 0.3109 4 5 -6
C14 -0.2428 -0.1758 0.2356 -4 7 -2
C15 -0.1512 -0.2214 0.1416 11 -14 39
H16 0.3945 0.4065 -0.1328 -7 -12 13
H17 0.4413 0.3273 0.0171 1 -1 5
H18 0.2751 0.3847 -0.0028 0 3 -1
H19 0.1567 0.1956 -0.0008 -10 29 27
H20 0.2375 -0.0221 -0.1845 -10 22 15
H21 -0.0001 0.0036 -0.0013 -2250 1598 2534
H22 0.0926 -0.2121 -0.1944 -4 -13 -6
H23 -0.2916 -0.0943 -0.1388 3 3 -10
H24 -0.4554 -0.0118 0.0288 -1 -3 -1
H25 -0.2303 -0.1987 0.3404 -2 -4 -6
H26 -0.0666 -0.2812 0.1726 -10 12 -9